**Conformers, calculated (isolated molecules, atoms numbered as in the SMILES, hydrogens last, ±0.4 kJ/mol)**

OCCCOCB(O)O

{"conformer": "1", "shape": "H10-O1-C2-C3 -179°; O1-C2-C3-C4 -62°; C2-C3-C4-O5 -178°; C3-C4-O5-C6 180°; C4-O5-C6-B7 178°; hydrogen bond O8-H···O5 2.14 Å", "relative_energy_kj_per_mol": 0.0}
{"conformer": "2", "shape": "H10-O1-C2-C3 65°; O1-C2-C3-C4 175°; C2-C3-C4-O5 64°; C3-C4-O5-C6 179°; C4-O5-C6-B7 -179°; hydrogen bond O8-H···O5 2.16 Å", "relative_energy_kj_per_mol": 1.3}
{"conformer": "3", "shape": "H10-O1-C2-C3 67°; O1-C2-C3-C4 61°; C2-C3-C4-O5 178°; C3-C4-O5-C6 178°; C4-O5-C6-B7 178°; hydrogen bond O9-H···O5 2.14 Å", "relative_energy_kj_per_mol": 11.2}
{"conformer": "4", "shape": "H10-O1-C2-C3 172°; O1-C2-C3-C4 73°; C2-C3-C4-O5 -66°; C3-C4-O5-C6 161°; C4-O5-C6-B7 -148°; hydrogen bond O9-H···O1 2.07 Å; hydrogen bond O9-H···O5 2.13 Å", "relative_energy_kj_per_mol": 13.7}

OCCCOCC1CC1

{"conformer": "1", "shape": "H10-O1-C2-C3 45°; O1-C2-C3-C4 -73°; C2-C3-C4-O5 60°; C3-C4-O5-C6 176°; C4-O5-C6-C7 70°; hydrogen bond O1-H···O5 1.99 Å", "relative_energy_kj_per_mol": 0.0}
{"conformer": "2", "shape": "H10-O1-C2-C3 46°; O1-C2-C3-C4 -73°; C2-C3-C4-O5 58°; C3-C4-O5-C6 178°; C4-O5-C6-C7 176°; hydrogen bond O1-H···O5 1.98 Å", "relative_energy_kj_per_mol": 0.8}
{"conformer": "3", "shape": "H10-O1-C2-C3 -46°; O1-C2-C3-C4 73°; C2-C3-C4-O5 -58°; C3-C4-O5-C6 173°; C4-O5-C6-C7 69°; hydrogen bond O1-H···O5 1.98 Å", "relative_energy_kj_per_mol": 1.6}
{"conformer": "4", "shape": "H10-O1-C2-C3 51°; O1-C2-C3-C4 -69°; C2-C3-C4-O5 58°; C3-C4-O5-C6 83°; C4-O5-C6-C7 -173°; hydrogen bond O1-H···O5 1.99 Å", "relative_energy_kj_per_mol": 2.8}
{"conformer": "5", "shape": "H10-O1-C2-C3 41°; O1-C2-C3-C4 -71°; C2-C3-C4-O5 61°; C3-C4-O5-C6 -177°; C4-O5-C6-C7 102°; hydrogen bond O1-H···O5 1.97 Å", "relative_energy_kj_per_mol": 6.6}

OCCCOCc1cccs1

{"conformer": "1", "shape": "H12-O1-C2-C3 85°; O1-C2-C3-C4 -61°; C2-C3-C4-O5 -61°; C3-C4-O5-C6 170°; C4-O5-C6-C7 -70°", "relative_energy_kj_per_mol": 0.0}
{"conformer": "2", "shape": "H12-O1-C2-C3 -45°; O1-C2-C3-C4 72°; C2-C3-C4-O5 -60°; C3-C4-O5-C6 177°; C4-O5-C6-C7 66°; hydrogen bond O1-H···O5 1.99 Å", "relative_energy_kj_per_mol": 3.0}
{"conformer": "3", "shape": "H12-O1-C2-C3 76°; O1-C2-C3-C4 -50°; C2-C3-C4-O5 -48°; C3-C4-O5-C6 -178°; C4-O5-C6-C7 67°", "relative_energy_kj_per_mol": 6.2}
{"conformer": "4", "shape": "H12-O1-C2-C3 -172°; O1-C2-C3-C4 63°; C2-C3-C4-O5 64°; C3-C4-O5-C6 -176°; C4-O5-C6-C7 -175°", "relative_energy_kj_per_mol": 9.1}
{"conformer": "5", "shape": "H12-O1-C2-C3 -175°; O1-C2-C3-C4 65°; C2-C3-C4-O5 65°; C3-C4-O5-C6 -176°; C4-O5-C6-C7 -67°", "relative_energy_kj_per_mol": 9.4}

OCCOCC(F)(F)F

{"conformer": "1", "shape": "H10-O1-C2-C3 -56°; O1-C2-C3-O4 62°; C2-C3-O4-C5 -160°; C3-O4-C5-C6 -81°; O4-C5-C6-F7 -56°", "relative_energy_kj_per_mol": 0.0}
{"conformer": "2", "shape": "H10-O1-C2-C3 57°; O1-C2-C3-O4 -63°; C2-C3-O4-C5 176°; C3-O4-C5-C6 180°; O4-C5-C6-F7 -60°", "relative_energy_kj_per_mol": 0.1}
{"conformer": "3", "shape": "H10-O1-C2-C3 48°; O1-C2-C3-O4 -58°; C2-C3-O4-C5 -83°; C3-O4-C5-C6 176°; O4-C5-C6-F7 179°", "relative_energy_kj_per_mol": 5.9}
{"conformer": "4", "shape": "H10-O1-C2-C3 -56°; O1-C2-C3-O4 58°; C2-C3-O4-C5 124°; C3-O4-C5-C6 -83°; O4-C5-C6-F7 -56°", "relative_energy_kj_per_mol": 6.4}
{"conformer": "5", "shape": "H10-O1-C2-C3 -178°; O1-C2-C3-O4 71°; C2-C3-O4-C5 -79°; C3-O4-C5-C6 -161°; O4-C5-C6-F7 62°", "relative_energy_kj_per_mol": 7.8}

OCCOCC1CCC1

{"conformer": "1", "shape": "H10-O1-C2-C3 -51°; O1-C2-C3-O4 60°; C2-C3-O4-C5 -176°; C3-O4-C5-C6 179°; O4-C5-C6-C7 -70°", "relative_energy_kj_per_mol": 0.0}
{"conformer": "2", "shape": "H10-O1-C2-C3 -50°; O1-C2-C3-O4 61°; C2-C3-O4-C5 -176°; C3-O4-C5-C6 179°; O4-C5-C6-C7 52°", "relative_energy_kj_per_mol": 0.1}
{"conformer": "3", "shape": "H10-O1-C2-C3 -51°; O1-C2-C3-O4 61°; C2-C3-O4-C5 -177°; C3-O4-C5-C6 179°; O4-C5-C6-C7 -73°", "relative_energy_kj_per_mol": 1.7}
{"conformer": "4", "shape": "H10-O1-C2-C3 50°; O1-C2-C3-O4 -60°; C2-C3-O4-C5 166°; C3-O4-C5-C6 69°; O4-C5-C6-C7 167°", "relative_energy_kj_per_mol": 3.7}
{"conformer": "5", "shape": "H10-O1-C2-C3 -42°; O1-C2-C3-O4 55°; C2-C3-O4-C5 82°; C3-O4-C5-C6 -176°; O4-C5-C6-C7 175°; hydrogen bond O1-H···O4 2.28 Å", "relative_energy_kj_per_mol": 5.0}

OCCOC[C@@H]1CO1

{"conformer": "1", "shape": "H9-O1-C2-C3 -75°; O1-C2-C3-O4 66°; C2-C3-O4-C5 -92°; C3-O4-C5-C6 127°; O4-C5-C6-C7 14°; hydrogen bond O1-H···O8 1.90 Å", "relative_energy_kj_per_mol": 0.0}
{"conformer": "2", "shape": "H9-O1-C2-C3 80°; O1-C2-C3-O4 -71°; C2-C3-O4-C5 81°; C3-O4-C5-C6 -124°; O4-C5-C6-C7 146°; hydrogen bond O1-H···O8 1.90 Å", "relative_energy_kj_per_mol": 3.1}